# Bond strengths, computed (gas phase, 298.15 K, ±2 kJ/mol)

## CC(=O)NC1CCCC(C2CC2)O1

| bond | radicals formed | bond dissociation enthalpy (kJ/mol) |
| --- | --- | --- |
| C-C | methyl radical, [CH3] + O=[C]NC1CCCC(C2CC2)O1 | 369 |
| C-N | acetyl radical, C[C]=O + [NH]C1CCCC(C2CC2)O1 | 398 |
| C-N | CC([NH])=O + [CH]1CCCC(C2CC2)O1 | 403 |
| C-C | CC(=O)NC1CCC[CH]O1 + [CH]1CC1 | 410 |
| C-H | [CH2]C(=O)NC1CCCC(C2CC2)O1 + hydrogen atom, [H] | 412 |
| N-H | CC(=O)[N]C1CCCC(C2CC2)O1 + hydrogen atom, [H] | 457 |
| C-H | CC(=O)N[C]1CCCC(C2CC2)O1 + hydrogen atom, [H] | 391 |
| C-H | CC(=O)NC1[CH]CCC(C2CC2)O1 + hydrogen atom, [H] | 421 |
| C-H | CC(=O)NC1C[CH]CC(C2CC2)O1 + hydrogen atom, [H] | 415 |
| C-H | CC(=O)NC1CC[CH]C(C2CC2)O1 + hydrogen atom, [H] | 421 |
| C-H | CC(=O)NC1CCC[C](C2CC2)O1 + hydrogen atom, [H] | 394 |
| C-H | CC(=O)NC1CCCC([C]2CC2)O1 + hydrogen atom, [H] | 451 |
| C-H | CC(=O)NC1CCCC(C2[CH]C2)O1 + hydrogen atom, [H] | 457 |

## C=CC1CCC(=O)C(NC(C)=O)C1

| bond | radicals formed | bond dissociation enthalpy (kJ/mol) |
| --- | --- | --- |
| C-C | vinyl radical, [CH]=C + CC(=O)NC1C[CH]CCC1=O | 418 |
| C-N | C=CC1C[CH]C(=O)CC1 + CC([NH])=O | 378 |
| C-N | C=CC1CCC(=O)C([NH])C1 + acetyl radical, C[C]=O | 413 |
| C-C | C=CC1CCC(=O)C(N[C]=O)C1 + methyl radical, [CH3] | 373 |
| C-H | [CH]=CC1CCC(=O)C(NC(C)=O)C1 + hydrogen atom, [H] | 464 |
| C-H | C=[C]C1CCC(=O)C(NC(C)=O)C1 + hydrogen atom, [H] | 450 |
| C-H | C=C[C]1CCC(=O)C(NC(C)=O)C1 + hydrogen atom, [H] | 350 |
| C-H | C=CC1[CH]CC(=O)C(NC(C)=O)C1 + hydrogen atom, [H] | 417 |
| C-H | C=CC1C[CH]C(=O)C(NC(C)=O)C1 + hydrogen atom, [H] | 388 |
| C-H | C=CC1CCC(=O)[C](NC(C)=O)C1 + hydrogen atom, [H] | 341 |
| N-H | C=CC1CCC(=O)C([N]C(C)=O)C1 + hydrogen atom, [H] | 457 |
| C-H | [CH2]C(=O)NC1CC(C=C)CCC1=O + hydrogen atom, [H] | 411 |
| C-H | C=CC1[CH]C(NC(C)=O)C(=O)CC1 + hydrogen atom, [H] | 420 |

## NC(=S)NCc1ccccc1

| bond | radicals formed | bond dissociation enthalpy (kJ/mol) |
| --- | --- | --- |
| C-N | amino radical, [NH2] + S=[C]NCc1ccccc1 | 387 |
| C-N | N[C]=S + [NH]Cc1ccccc1 | 386 |
| C-N | [NH]C(N)=S + benzyl radical, [CH2]c1ccccc1 | 286 |
| C-C | [CH2]NC(N)=S + phenyl radical, [c]1ccccc1 | 398 |
| N-H | [NH]C(=S)NCc1ccccc1 + hydrogen atom, [H] | 407 |
| N-H | NC(=S)[N]Cc1ccccc1 + hydrogen atom, [H] | 410 |
| C-H | NC(=S)N[CH]c1ccccc1 + hydrogen atom, [H] | 344 |
| C-H | NC(=S)NCc1[c]cccc1 + hydrogen atom, [H] | 471 |
| C-H | NC(=S)NCc1c[c]ccc1 + hydrogen atom, [H] | 472 |
| C-H | NC(=S)NCc1cc[c]cc1 + hydrogen atom, [H] | 473 |